Electron affinities of radicals (computed, isolated molecules, 298.15 K, ±0.02 eV)

radical	anion	electron affinity (eV)
CC(CCCC1[N]CCC1CCO)Oc1csnn1	CC(CCCC1[N-]CCC1CCO)Oc1csnn1	1.259
[CH2]S(=O)(=O)N1CCN(N(C)C)CC1	[CH2-]S(=O)(=O)N1CCN(N(C)C)CC1	2.229
CC(=O)[C](N)C(=O)NCO	CC(=O)[C-](N)C(=O)NCO	2.337
CC(CCCC1NCCC1CC[O])Oc1csnn1	CC(CCCC1NCCC1CC[O-])Oc1csnn1	2.388
Cc1cc(C[O])nc(-c2ccccc2)n1	Cc1cc(C[O-])nc(-c2ccccc2)n1	2.474
[CH2]C(=O)C(N)C(=O)NCO	[CH2-]C(=O)C(N)C(=O)NCO	2.521
CC(=O)C(N)C(=O)NC[O]	CC(=O)C(N)C(=O)NC[O-]	2.557
CC(=O)C(N)C(=O)[N]CO	CC(=O)C(N)C(=O)[N-]CO	3.592